## Reaction energies, computed (gas phase, 298.15 K, ±0.03 eV)

reaction: reaction enthalpy (eV), ΔG (eV)
C=CCOC=CCO = C=CCOC=CC=O + [H][H]: 0.511, 0.134
C=CCOC=CCO + Cl = CC(Cl)COC=CCO: -0.743, -0.276
C=CCOC=CCO + C = C=CCOC=CC + CO: 0.260, 0.172
C=CCOC=CCO + BrBr = C=CCOC(Br)C(Br)CO: -1.248, -0.710
C=CCOC=CCO + O = CC(O)COC=CCO: -0.641, -0.156
C=CCOC=CCO + [H][H] = CCCOC=CCO: -1.380, -1.009
C=CCOC=CCO + Br = C=CCOCC(Br)CO: -0.639, -0.151
C=CCOC=CCO + [H][H] = C=CCOCCCO: -1.187, -0.802
C#Cc1cncc(S)c1 + C = C#C + Cc1cncc(S)c1: 0.303, 0.275
C#Cc1cncc(S)c1 + O[N+](=O)[O-] = C#Cc1cncc(S)c1[N+](=O)[O-] + O: -0.976, -0.903
C#Cc1cncc(S)c1 + ClCl = C#Cc1cnc(Cl)c(S)c1 + Cl: -1.326, -1.294
C#Cc1cncc(S)c1 + ClCl = C#Cc1cc(S)cnc1Cl + Cl: -1.262, -1.242
C#Cc1cncc(S)c1 + [H][H] = C=Cc1cncc(S)c1: -1.802, -1.428
C#Cc1cncc(S)c1 + O[N+](=O)[O-] = C#Cc1cnc([N+](=O)[O-])c(S)c1 + O: -1.125, -1.048
C=CCCC(=O)C=CF + O = O=C(C=CF)CCCCO: -0.385, 0.146
C=CCCC(=O)C=CF + C=CC=C = C=CCCC(=O)C1CC=CCC1F: -1.820, -1.148
C=CCCC(=O)C=CF + NO = C=CCCC(C=CF)=NO + O: -0.478, -0.374
C=CCCC(=O)C=CF + Cl = O=C(C=CF)CCCCCl: -0.633, -0.158
C=CCCC(=O)C=CF + CN = C=CCCC(C=CF)=NC + O: 0.002, 0.072
C=CCCC(=O)C=CF + BrBr = O=C(C=CF)CCC(Br)CBr: -1.304, -0.789
C=CCCC(=O)C=CF + ClCl = C=CCC(Cl)C(=O)C=CF + Cl: -1.208, -1.162
C=CCCC(=O)C=CF + [H][H] = CCCCC(=O)C=CF: -1.313, -0.922
CC(CCO)c1c[nH]nn1 + ClCl = CC(c1c[nH]nn1)C(Cl)CO + Cl: -1.375, -1.336
CC(CCO)c1c[nH]nn1 + C = CCCO + CCc1c[nH]nn1: 0.257, 0.108
CC(CCO)c1c[nH]nn1 + C = CCCCO + Cc1c[nH]nn1: 0.252, 0.087
CC(CCO)c1c[nH]nn1 + ClCl = OCCC(CCl)c1c[nH]nn1 + Cl: -1.222, -1.198
CC(CCO)c1c[nH]nn1 + ClCl = CC(CCO)c1nn[nH]c1Cl + Cl: -1.087, -1.051
CC(CCO)c1c[nH]nn1 = C=CC(C)c1c[nH]nn1 + O: 0.449, -0.061
CC(CCO)c1c[nH]nn1 + O[N+](=O)[O-] = CC(CCO)c1nn[nH]c1[N+](=O)[O-] + O: -1.016, -0.960
CC(CCO)c1c[nH]nn1 = CC(CC=O)c1c[nH]nn1 + [H][H]: 0.777, 0.369